Calculated bond lengths and angles (gas phase, atoms numbered as in the SMILES, hydrogens last)

C1CC[C@@H]2CCCNCC[C@@H]2CNC1

bond: length (Å)
- C1-C2: 1.527
- C2-C3: 1.541
- C3-C4: 1.538
- C4-C5: 1.537
- C5-C6: 1.535
- C6-C7: 1.525
- C7-N8: 1.458
- N8-C9: 1.465
- C9-C10: 1.530
- C10-C11: 1.527
- C11-C12: 1.533
- C12-N13: 1.465
- N13-C14: 1.457
- C14-C1: 1.519
- C11-C4: 1.534
- C1-H15: 1.093
- C1-H16: 1.094
- C2-H17: 1.091
- C2-H18: 1.095
- C3-H19: 1.092
- C3-H20: 1.092
- C4-H21: 1.098
- C5-H22: 1.093
- C5-H23: 1.092
- C6-H24: 1.092
- C6-H25: 1.092
- C7-H26: 1.102
- C7-H27: 1.091
- N8-H28: 1.008
- C9-H29: 1.092
- C9-H30: 1.094
- C10-H31: 1.094
- C10-H32: 1.091
- C11-H33: 1.094
- C12-H34: 1.093
- C12-H35: 1.096
- N13-H36: 1.006
- C14-H37: 1.091
- C14-H38: 1.100

angle: value (degrees)
- C2-C1-C14: 115.6
- C1-C2-C3: 116.3
- C2-C3-C4: 116.7
- C3-C4-C5: 108.8
- C3-C4-C11: 115.6
- C5-C4-C11: 114.1
- C4-C5-C6: 116.5
- C5-C6-C7: 115.7
- C6-C7-N8: 115.0
- C7-N8-C9: 114.5
- N8-C9-C10: 113.4
- C9-C10-C11: 116.5
- C10-C11-C12: 108.9
- C10-C11-C4: 117.1

C1CC[C@@H]2CCCNCC[C@H]2CNC1

bond: length (Å)
- C1-C2: 1.526
- C2-C3: 1.533
- C3-C4: 1.545
- C4-C5: 1.539
- C5-C6: 1.533
- C6-C7: 1.534
- C7-N8: 1.460
- N8-C9: 1.457
- C9-C10: 1.527
- C10-C11: 1.537
- C11-C12: 1.535
- C12-N13: 1.462
- N13-C14: 1.459
- C14-C1: 1.520
- C11-C4: 1.539
- C1-H15: 1.092
- C1-H16: 1.092
- C2-H17: 1.094
- C2-H18: 1.093
- C3-H19: 1.087
- C3-H20: 1.093
- C4-H21: 1.097
- C5-H22: 1.093
- C5-H23: 1.093
- C6-H24: 1.092
- C6-H25: 1.093
- C7-H26: 1.100
- C7-H27: 1.091
- N8-H28: 1.008
- C9-H29: 1.092
- C9-H30: 1.100
- C10-H31: 1.093
- C10-H32: 1.089
- C11-H33: 1.093
- C12-H34: 1.098
- C12-H35: 1.094
- N13-H36: 1.008
- C14-H37: 1.092
- C14-H38: 1.101

angle: value (degrees)
- C2-C1-C14: 116.1
- C1-C2-C3: 116.4
- C2-C3-C4: 114.5
- C3-C4-C5: 110.2
- C3-C4-C11: 111.4
- C5-C4-C11: 113.6
- C4-C5-C6: 117.4
- C5-C6-C7: 116.9
- C6-C7-N8: 115.0
- C7-N8-C9: 116.1
- N8-C9-C10: 112.6
- C9-C10-C11: 112.9
- C10-C11-C12: 108.7
- C10-C11-C4: 112.5

COC(=O)[C@@H]1CCNC[C@@H]([N+](=O)[O-])[C@@H]1N

bond: length (Å)
- C1-O2: 1.432
- O2-C3: 1.341
- C3=O4: 1.207
- C3-C5: 1.511
- C5-C6: 1.534
- C6-C7: 1.532
- C7-N8: 1.455
- N8-C9: 1.454
- C9-C10: 1.528
- C10-N11: 1.501
- N11=O12: 1.225
- N11-O13: 1.221
- C10-C14: 1.533
- C14-N15: 1.455
- C14-C5: 1.536
- C1-H16: 1.084
- C1-H17: 1.087
- C1-H18: 1.087
- C5-H19: 1.094
- C6-H20: 1.089
- C6-H21: 1.091
- C7-H22: 1.088
- C7-H23: 1.098
- N8-H24: 1.008
- C9-H25: 1.090
- C9-H26: 1.095
- C10-H27: 1.085
- C14-H28: 1.092
- N15-H29: 1.012
- N15-H30: 1.011

angle: value (degrees)
- C1-O2-C3: 114.3
- O2-C3-O4: 123.0
- O2-C3-C5: 111.6
- O4-C3-C5: 125.3
- C3-C5-C6: 114.2
- C3-C5-C14: 112.2
- C6-C5-C14: 113.6
- C5-C6-C7: 115.6
- C6-C7-N8: 111.4
- C7-N8-C9: 114.9
- N8-C9-C10: 108.8
- C9-C10-N11: 107.5
- C9-C10-C14: 115.5
- N11-C10-C14: 107.7

COC(=O)[C@@H]1CCNC[C@@H]([N+](=O)[O-])[C@H]1N

bond: length (Å)
- C1-O2: 1.433
- O2-C3: 1.337
- C3=O4: 1.209
- C3-C5: 1.510
- C5-C6: 1.540
- C6-C7: 1.519
- C7-N8: 1.460
- N8-C9: 1.454
- C9-C10: 1.527
- C10-N11: 1.507
- N11=O12: 1.220
- N11-O13: 1.222
- C10-C14: 1.534
- C14-N15: 1.461
- C14-C5: 1.538
- C1-H16: 1.084
- C1-H17: 1.087
- C1-H18: 1.086
- C5-H19: 1.090
- C6-H20: 1.092
- C6-H21: 1.092
- C7-H22: 1.099
- C7-H23: 1.090
- N8-H24: 1.008
- C9-H25: 1.094
- C9-H26: 1.090
- C10-H27: 1.087
- C14-H28: 1.095
- N15-H29: 1.011
- N15-H30: 1.012

angle: value (degrees)
- C1-O2-C3: 114.5
- O2-C3-O4: 123.3
- O2-C3-C5: 111.6
- O4-C3-C5: 124.9
- C3-C5-C6: 105.3
- C3-C5-C14: 110.4
- C6-C5-C14: 112.0
- C5-C6-C7: 115.6
- C6-C7-N8: 112.8
- C7-N8-C9: 112.5
- N8-C9-C10: 111.6
- C9-C10-N11: 108.1
- C9-C10-C14: 116.2
- N11-C10-C14: 109.3

CC(C)(C)CN(C=O)C[N+](=O)[O-]

bond: length (Å)
- C1-C2: 1.527
- C2-C3: 1.527
- C2-C4: 1.526
- C2-C5: 1.533
- C5-N6: 1.461
- N6-C7: 1.374
- C7=O8: 1.206
- N6-C9: 1.405
- C9-N10: 1.535
- N10=O11: 1.219
- N10-O12: 1.215
- C1-H13: 1.090
- C1-H14: 1.092
- C1-H15: 1.091
- C3-H16: 1.090
- C3-H17: 1.091
- C3-H18: 1.091
- C4-H19: 1.091
- C4-H20: 1.090
- C4-H21: 1.089
- C5-H22: 1.089
- C5-H23: 1.093
- C7-H24: 1.100
- C9-H25: 1.088
- C9-H26: 1.084

angle: value (degrees)
- C1-C2-C3: 109.4
- C1-C2-C4: 109.6
- C1-C2-C5: 110.9
- C3-C2-C4: 109.8
- C3-C2-C5: 106.7
- C4-C2-C5: 110.4
- C2-C5-N6: 114.8
- C5-N6-C7: 119.3
- C5-N6-C9: 119.2
- C7-N6-C9: 118.7
- N6-C7-O8: 124.6
- N6-C9-N10: 112.8
- C9-N10-O11: 115.3
- C9-N10-O12: 118.1